## Calculated isomers (isolated molecules, 298.15 K, ±0.5 kcal/mol)

### C7H6BrF3O

{"isomer": "FC(F)(F)C[C@@H](Br)c1ccco1", "relative_enthalpy_kcal_per_mol": 0.0}
{"isomer": "FC(F)(F)O/C=C/C=C/C=C\\Br", "relative_enthalpy_kcal_per_mol": 24.3}

### C7H9BO2

{"isomer": "Cc1cccc(B(O)O)c1", "relative_enthalpy_kcal_per_mol": 0.0}
{"isomer": "OB(O)Cc1ccccc1", "relative_enthalpy_kcal_per_mol": 1.2}
{"isomer": "C=C(/C=C/C#CC)B(O)O", "relative_enthalpy_kcal_per_mol": 62.4}
{"isomer": "C#CC/C=C/C(=C)B(O)O", "relative_enthalpy_kcal_per_mol": 70.0}

### C12H9N3O2S

{"isomer": "COc1nnc(/C=C/c2nsc3ccccc23)o1", "relative_enthalpy_kcal_per_mol": 0.0}
{"isomer": "COc1cccc2oc(Sc3cccnn3)nc12", "relative_enthalpy_kcal_per_mol": 14.6}

### C9H14Si

{"isomer": "CC(C)c1ccc([SiH3])cc1", "relative_enthalpy_kcal_per_mol": 0.0}
{"isomer": "CC(C)c1cccc([SiH3])c1", "relative_enthalpy_kcal_per_mol": 0.1}
{"isomer": "CCCc1cccc([SiH3])c1", "relative_enthalpy_kcal_per_mol": 0.9}